Reaction enthalpies from bond strengths (computed, gas phase, 298.15 K, bond dissociation enthalpies in kJ/mol, ±3 kJ/mol)

CN(C)c1ccc2cccc(S)c2c1 + ClCl → CN(C)c1ccc2cc(Cl)cc(S)c2c1 + Cl; broken C-H in CN(C)c1ccc2cccc(S)c2c1 472.8, Cl-Cl in ClCl 242.0; formed C-Cl in CN(C)c1ccc2cc(Cl)cc(S)c2c1 405.8, H-Cl in Cl 431.1; ΔH 714.8 - 836.9 = -122.1 kJ/mol